**Geometry and vibrations, computed (gas phase, Å, at the energy minimum)**

CSc1snnc1/C=C/C=N\O, C6H7N3OS2

Frequencies (harmonic, cm-1): 26, 45, 72, 96, 121, 150, 163, 180, 244, 265, 314, 355, 408, 422, 474, 540, 561, 609, 709, 716, 718, 740, 837, 871, 919, 935, 978, 989, 1002, 1016, 1072, 1162, 1245, 1287, 1318, 1334, 1354, 1359, 1388, 1472, 1489, 1494, 1663, 1680, 3052, 3151, 3155, 3161, 3178, 3225, 3848
Zero-point energy: 344.3 kJ/mol
Entropy at 298.15 K (vibrations below 60 cm^-1 counted as 60): 475.2 J/(mol K)
Rotational constants (GHz): 1.200, 0.361, 0.289

19
CSc1snnc1/C=C/C=N\O
C 1.87 2.55 -1.04
S 1.46 2.66 0.72
C -0.22 2.17 0.65
S -1.53 3.25 0.71
N -2.66 2.01 0.60
N -2.10 0.86 0.51
C -0.73 0.89 0.54
C 0.05 -0.33 0.46
C -0.49 -1.54 0.25
C 0.36 -2.72 0.19
N -0.01 -3.93 -0.01
O -1.40 -4.02 -0.17
H 1.27 3.24 -1.61
H 2.92 2.82 -1.12
H 1.73 1.53 -1.40
H 1.12 -0.21 0.58
H -1.55 -1.66 0.13
H 1.43 -2.61 0.32
H -1.52 -4.96 -0.31

CSc1snnc1/C=C\C=N/O, C6H7N3OS2

Frequencies (harmonic, cm-1): 18, 36, 51, 93, 149, 157, 202, 214, 228, 247, 347, 360, 427, 442, 515, 524, 573, 593, 690, 701, 739, 764, 806, 816, 919, 941, 968, 978, 1004, 1020, 1086, 1121, 1254, 1298, 1327, 1358, 1366, 1373, 1409, 1475, 1487, 1493, 1647, 1674, 3049, 3143, 3155, 3160, 3217, 3230, 3850
Zero-point energy: 345.1 kJ/mol
Entropy at 298.15 K (vibrations below 60 cm^-1 counted as 60): 470.8 J/(mol K)
Rotational constants (GHz): 1.583, 0.342, 0.282

19
CSc1snnc1/C=C\C=N/O
C 1.36 -0.38 4.01
S 1.55 -0.57 2.23
C 0.05 0.09 1.66
S -1.20 0.72 2.62
N -2.17 1.08 1.27
N -1.58 0.75 0.18
C -0.34 0.19 0.33
C 0.47 -0.25 -0.79
C 0.20 -0.22 -2.11
C -1.01 0.28 -2.73
N -1.25 0.30 -3.99
O -0.18 -0.22 -4.74
H 1.25 0.67 4.27
H 2.27 -0.77 4.45
H 0.51 -0.95 4.36
H 1.43 -0.66 -0.50
H 0.96 -0.60 -2.78
H -1.81 0.67 -2.12
H -0.50 -0.13 -5.64

CCC[C@H](C)OC(=O)CC#N, C8H13NO2

Frequencies (harmonic, cm-1): 22, 36, 58, 72, 137, 143, 190, 210, 237, 264, 306, 348, 372, 407, 466, 478, 524, 599, 716, 766, 842, 863, 903, 933, 956, 975, 985, 1021, 1049, 1086, 1156, 1164, 1189, 1215, 1279, 1303, 1311, 1327, 1350, 1387, 1400, 1413, 1420, 1425, 1461, 1482, 1498, 1501, 1508, 1510, 1517, 1801, 2305, 3030, 3033, 3047, 3048, 3073, 3077, 3085, 3099, 3109, 3119, 3128, 3140, 3148
Zero-point energy: 532.5 kJ/mol
Entropy at 298.15 K (vibrations below 60 cm^-1 counted as 60): 467.2 J/(mol K)
Rotational constants (GHz): 1.236, 0.864, 0.619

24
CCC[C@H](C)OC(=O)CC#N
C 1.67 1.48 -1.31
C 1.90 0.75 0.00
C 0.84 1.04 1.06
C -0.57 0.68 0.65
C -1.58 0.90 1.75
O -0.53 -0.74 0.31
C -1.43 -1.16 -0.57
O -2.31 -0.50 -1.06
C -1.23 -2.64 -0.87
C 0.17 -2.95 -1.18
N 1.27 -3.18 -1.44
H 0.76 1.13 -1.81
H 1.57 2.55 -1.16
H 2.49 1.31 -2.00
H 2.87 1.04 0.41
H 1.95 -0.33 -0.17
H 1.08 0.51 1.98
H 0.84 2.11 1.30
H -0.87 1.22 -0.25
H -2.58 0.61 1.42
H -1.32 0.33 2.63
H -1.61 1.96 2.01
H -1.87 -2.91 -1.71
H -1.53 -3.21 0.00